Computed molecules in contact (gas phase, best geometry found, against the relaxed molecules far apart, machine-learned potential, ±0.4 kJ/mol)

pair: binding energy (kJ/mol)
- C=C(C)[C@@H](O)Cl with ethylene oxide (C1CO1): 40
- [SiH3]N1CCCO1 with pyridine (c1ccncc1): 17

20
C=C(C)[C@@H](O)Cl and C1CO1, binding energy 40 kJ/mol
C 1.267 2.527 -1.415
C 0.613 1.370 -1.514
C 0.160 0.768 -2.805
C 0.287 0.614 -0.267
O -1.028 0.248 -0.251
Cl 1.366 -0.900 -0.210
H 1.513 3.106 -2.294
H 1.570 2.921 -0.454
H 0.626 -0.207 -2.953
H -0.918 0.616 -2.796
H 0.424 1.414 -3.639
H 0.598 1.153 0.626
H -1.227 -0.140 0.620
C -0.315 -1.540 2.922
C -1.119 -2.408 2.069
O -1.416 -1.005 2.169
H -0.477 -1.545 3.991
H 0.661 -1.232 2.574
H -0.718 -2.711 1.112
H -1.867 -3.048 2.514